Conformers, calculated (isolated molecules, atoms numbered as in the SMILES, hydrogens last, from a machine-learned potential, ±0.1 kcal/mol)

**Oc1ccc(C[C@@H]2COC[C@@H](/N=N/c3nnc[nH]3)[C@@H]2Cl)nc1**

| conformer | shape | energy above the lowest (kcal/mol) |
| --- | --- | --- |
| 1 | H23-O1-C2-C3 180°; C4-C5-C6-C7 108°; C5-C6-C7-C8 -164°; C10-C11-N12-N13 -123°; N12-N13-C14-N15 178°; C6 on C7 equatorial; N12 on C11 axial; Cl20 on C19 axial | 0.00 |
| 2 | H23-O1-C2-C3 -59°; C4-C5-C6-C7 76°; C5-C6-C7-C8 -167°; C10-C11-N12-N13 118°; N12-N13-C14-N15 -179°; hydrogen bond O1-H···N15 2.14 Å | 3.51 |
| 3 | H23-O1-C2-C3 0°; C4-C5-C6-C7 77°; C5-C6-C7-C8 -172°; C10-C11-N12-N13 -116°; N12-N13-C14-N15 8°; C6 on C7 equatorial; N12 on C11 axial; Cl20 on C19 axial | 3.92 |
| 4 | H23-O1-C2-C3 -179°; C4-C5-C6-C7 122°; C5-C6-C7-C8 -62°; C10-C11-N12-N13 -101°; N12-N13-C14-N15 -180° | 4.64 |
| 5 | H23-O1-C2-C3 180°; C4-C5-C6-C7 144°; C5-C6-C7-C8 -62°; C10-C11-N12-N13 -116°; N12-N13-C14-N15 -179° | 4.68 |

**C[C@@H](CC(F)F)OC(=O)CC#N**

| conformer | shape | energy above the lowest (kcal/mol) |
| --- | --- | --- |
| 1 | C1-C2-C3-C4 178°; C2-C3-C4-F5 57°; C1-C2-O7-C8 83°; C2-O7-C8-O9 -4°; O7-C8-C10-C11 -34° | 0.00 |
| 2 | C1-C2-C3-C4 -180°; C2-C3-C4-F5 169°; C1-C2-O7-C8 145°; C2-O7-C8-O9 -2°; O7-C8-C10-C11 35° | 0.63 |
| 3 | C1-C2-C3-C4 179°; C2-C3-C4-F5 169°; C1-C2-O7-C8 146°; C2-O7-C8-O9 -5°; O7-C8-C10-C11 167° | 1.04 |
| 4 | C1-C2-C3-C4 -166°; C2-C3-C4-F5 177°; C1-C2-O7-C8 94°; C2-O7-C8-O9 1°; O7-C8-C10-C11 51° | 2.00 |

**N#CCC(=O)OCc1ccco1**

| conformer | shape | energy above the lowest (kcal/mol) |
| --- | --- | --- |
| 1 | C2-C3-C4-O5 8°; C3-C4-O6-C7 -176°; C4-O6-C7-C8 81°; O6-C7-C8-C9 -93° | 0.00 |
| 2 | C2-C3-C4-O5 144°; C3-C4-O6-C7 -176°; C4-O6-C7-C8 81°; O6-C7-C8-C9 -94° | 0.06 |
| 3 | C2-C3-C4-O5 157°; C3-C4-O6-C7 -180°; C4-O6-C7-C8 -82°; O6-C7-C8-C9 95° | 0.30 |
| 4 | C2-C3-C4-O5 0°; C3-C4-O6-C7 179°; C4-O6-C7-C8 180°; O6-C7-C8-C9 -106° | 0.76 |

**C[C@@](N)(C#N)CCc1ccccc1**

| conformer | shape | energy above the lowest (kcal/mol) |
| --- | --- | --- |
| 1 | C1-C2-N3-H17 180°; C1-C2-C6-C7 -163°; C2-C6-C7-C8 -61°; C6-C7-C8-C9 -71° | 0.00 |
| 2 | C1-C2-N3-H17 180°; C1-C2-C6-C7 -60°; C2-C6-C7-C8 -174°; C6-C7-C8-C9 -83° | 0.70 |
| 3 | C1-C2-N3-H17 175°; C1-C2-C6-C7 -79°; C2-C6-C7-C8 64°; C6-C7-C8-C9 68° | 0.96 |
| 4 | C1-C2-N3-H17 56°; C1-C2-C6-C7 56°; C2-C6-C7-C8 172°; C6-C7-C8-C9 90° | 1.41 |
| 5 | C1-C2-N3-H17 170°; C1-C2-C6-C7 167°; C2-C6-C7-C8 61°; C6-C7-C8-C9 65° | 1.99 |